# Heart of single atoms of C, H, N and O, C5H5N5O5, computed

Start (Å):
C (0.04, 1.43, 0.03); N (0.54, 2.46, 0.02); O (1.76, 3.28, -0.08); H (3.07, 3.14, 0.04); C (4.04, 2.31, -0.03); N (4.39, 1.06, 0.02); O (3.97, -0.20, 0.01); H (3.06, -1.32, -0.07); C (2.17, -2.35, 0.03); N (1.15, -3.12, 0.02); O (0.24, -4.17, -0.03); H (-1.17, -3.16, 0.01); C (-2.18, -2.22, 0.00); N (-3.25, -1.32, 0.10); O (-4.01, -0.27, -0.04); H (-4.51, 0.97, -0.04); C (-4.13, 2.31, 0.01); N (-3.08, 3.22, -0.05); O (-1.76, 3.26, -0.15); H (-0.58, 2.56, -0.04)

Relaxed: 5 CHNO
Energy released: 15.6 eV, ±2%

Relaxed positions (Å):
C 0.24 4.26 -0.13
N 1.39 4.21 -0.10
O 2.61 4.17 -0.07
H 3.39 2.44 -0.01
C 3.70 1.40 0.04
N 3.97 0.28 0.08
O 4.27 -0.90 0.13
H 2.87 -2.19 0.13
C 2.01 -2.84 0.13
N 1.06 -3.50 0.12
O 0.07 -4.21 0.12
H -1.60 -3.28 0.08
C -2.46 -2.63 0.06
N -3.34 -1.89 0.03
O -4.28 -1.11 0.00
H -3.88 0.75 -0.11
C -3.55 1.77 -0.15
N -3.14 2.86 -0.19
O -2.73 4.00 -0.23
H -0.84 4.25 -0.17

---

# House of single atoms of B and N, B6N10

Start (Å):
B (-3.41, 0.07, 0.13); N (-1.72, -0.00, -0.02); N (-0.25, -0.04, 0.03); N (1.30, 0.00, -0.02); N (3.02, -0.02, 0.02); N (3.41, 1.07, -0.11); N (3.33, 2.74, -0.05); N (3.45, 4.25, -0.00); B (2.41, 5.40, -0.06); N (1.21, 6.72, 0.03); B (0.07, 7.72, 0.06); B (-1.09, 6.99, -0.06); N (-2.07, 5.72, -0.02); N (-3.27, 4.55, -0.03); B (-3.34, 3.14, 0.11); B (-3.36, 1.61, 0.07)

Relaxed: B6N8 and N2 (nitrogen)
Energy released: 622 kcal/mol, ±2%

Relaxed positions (Å):
B (-3.87, -0.12, -0.18); N (-4.93, -0.99, -0.23); N (-4.92, -2.22, -0.27); N (-5.05, -3.34, -0.31); N (1.71, 0.80, -0.10); N (2.46, 1.60, -0.09); N (5.30, 9.89, 0.38); N (4.53, 8.94, 0.32); B (3.72, 7.95, 0.27); N (2.85, 6.91, 0.21); B (2.03, 5.95, 0.15); B (0.96, 4.76, 0.09); N (0.10, 3.86, 0.04); N (-0.78, 2.95, -0.01); B (-1.66, 2.06, -0.06); B (-2.78, 0.94, -0.12)

Heated to 2200 K, 1.5 ps at each temperature: B6N4 and 3 N2 (nitrogen)

---

# House of single atoms of H, H16

Start (Å):
H (-2.00, -0.09, 0.01); H (-1.05, 0.00, -0.11); H (-0.08, 0.05, 0.10); H (0.81, -0.05, -0.14); H (1.69, -0.00, 0.06); H (1.91, 0.72, 0.06); H (1.96, 1.40, -0.02); H (2.00, 2.48, -0.07); H (1.31, 3.19, -0.02); H (0.69, 3.78, -0.02); H (0.16, 4.59, 0.03); H (-0.57, 3.98, -0.09); H (-1.21, 3.30, 0.06); H (-1.82, 2.71, -0.05); H (-1.91, 1.79, 0.03); H (-1.83, 0.83, 0.10)

Relaxed: 8 H2
Energy released: 1312 kJ/mol, ±2%

Relaxed positions (Å):
H -3.41 -2.44 -0.27
H -2.73 -2.74 -0.24
H 0.30 -2.07 -0.14
H 1.03 -2.00 -0.04
H 4.16 -1.55 0.23
H 4.25 -0.81 0.20
H 4.56 2.01 -0.08
H 3.82 1.94 -0.12
H 2.58 4.82 -0.07
H 2.06 5.35 -0.09
H -0.46 7.50 -0.09
H -1.19 7.39 -0.04
H -3.17 4.98 0.18
H -3.40 4.28 0.14
H -4.28 1.34 0.32
H -4.06 0.68 0.05

---

# Pair of linked rings of single atoms of C, C24

Start (Å):
C 2.83 0.03 -0.09
C 2.33 1.40 0.05
C 1.30 2.15 0.00
C -0.02 2.60 -0.04
C -1.51 2.52 -0.06
C -2.31 1.40 0.00
C -2.71 0.05 -0.03
C -2.33 -1.34 -0.02
C -1.60 -2.27 -0.03
C 0.06 -2.77 0.08
C 1.42 -2.41 0.04
C 2.21 -1.35 0.00
C 5.62 0.01 -0.05
C 5.22 -0.02 1.35
C 4.24 0.02 2.39
C 2.86 0.12 2.80
C 1.49 -0.00 2.44
C 0.41 -0.04 1.37
C 0.21 0.04 0.02
C 0.54 0.04 -1.35
C 1.32 -0.04 -2.49
C 2.88 -0.04 -2.80
C 4.17 -0.01 -2.40
C 5.15 -0.10 -1.38

Relaxed: 2 C12
Energy released: 323 kcal/mol, ±2%

Heated to 2200 K, 1.5 ps at each temperature: C24

---

# Snake of single atoms of S, S12

Start (Å):
S -0.01 0.03 -0.07
S 0.98 1.59 0.05
S 2.43 2.42 0.02
S 3.80 1.30 0.10
S 4.79 -0.25 -0.11
S 5.92 -1.82 0.08
S 7.28 -2.47 0.01
S 8.56 -1.08 0.05
S 9.56 0.47 0.04
S 10.60 1.98 -0.00
S 12.21 2.24 -0.05
S 13.53 0.78 -0.05

Relaxed: 3 S4
Energy released: 1958 kJ/mol, ±2%

Relaxed positions (Å):
S 0.66 0.54 0.13
S 0.44 2.43 0.17
S 2.46 3.18 0.23
S 3.53 1.61 0.23
S 5.26 -1.41 -0.11
S 5.34 -3.30 -0.00
S 7.45 -3.73 0.01
S 8.27 -2.02 -0.09
S 10.09 0.94 -0.08
S 10.41 2.81 -0.11
S 12.56 2.97 -0.17
S 13.16 1.17 -0.15

---

# Star of single atoms of Cl, Na and O, Na7Cl7O7

Start (Å):
O (0.02, 8.12, 0.10); Na (-0.82, 5.89, 0.05); Cl (-1.46, 3.74, 0.03); O (-2.13, 1.42, -0.07); Na (-2.92, -0.77, 0.05); Cl (-3.55, -2.96, -0.07); O (-4.37, -5.26, -0.03); Na (-2.13, -4.69, 0.01); Cl (-0.22, -3.25, -0.05); O (1.73, -1.97, 0.06); Na (3.57, -0.52, 0.07); Cl (5.55, 0.83, -0.10); O (7.25, 2.17, 0.05); Na (3.38, 2.43, 0.13); Cl (1.19, 2.51, -0.06); O (-3.48, 2.44, 0.08); Na (-5.79, 2.57, -0.01); Cl (-5.39, 0.81, -0.05); O (2.15, -4.66, -0.02); Na (4.08, -6.02, 0.02); Cl (3.51, -2.98, -0.02)

Relaxed: Na7Cl7O5 and O2 (oxygen)
Energy released: 421 kcal/mol, ±2%

Heated to 2200 K, 1.5 ps at each temperature: Na7Cl7O2, 2 O2 (oxygen) and O